Geometry and vibrations, computed (isolated molecules, Å, at the energy minimum)

NS(=O)(=O)[C@H]1CN[C@H]1CCO, C5H12N2O3S:

23
NS(=O)(=O)[C@H]1CN[C@H]1CCO
H -1.671 -2.807 0.117
H 0.465 2.003 0.837
H 1.441 -1.002 1.832
C -1.314 -0.777 -0.458
N -1.423 1.680 -0.920
C -0.002 1.879 -1.290
C -1.057 0.629 0.069
O 1.755 -0.790 -0.776
H -1.566 0.755 1.025
O 0.104 -2.202 0.976
H 0.293 2.912 -1.444
H -2.350 -0.769 -0.814
H -2.003 1.335 -1.674
H 2.875 -0.084 2.027
S 1.877 0.339 0.108
H 0.668 -2.187 0.193
H -0.683 -0.988 -1.323
H -1.781 -1.661 1.451
H 0.333 1.265 -2.129
O 2.954 1.256 -0.086
C 0.373 1.252 0.058
C -1.220 -1.911 0.550
N 1.932 -0.128 1.671

Vibrational wavenumbers, cm⁻¹: 77, 109, 144, 170, 191, 215, 238, 287, 298, 346, 367, 406, 448, 484, 536, 547, 584, 665, 699, 733, 812, 882, 909, 948, 968, 982, 1025, 1040, 1061, 1096, 1120, 1126, 1145, 1174, 1183, 1194, 1257, 1258, 1301, 1310, 1331, 1362, 1385, 1389, 1402, 1425, 1456, 1478, 1522, 1525, 1569, 3015, 3031, 3044, 3052, 3078, 3094, 3123, 3134, 3460, 3517, 3628, 3744
Zero-point energy: 503 kJ/mol
Entropy at 298.15 K (vibrations below 60 cm^-1 counted as 60): 427.6 J/(mol K)
Rotational constants (GHz): 1.231, 1.010, 0.656

NS(=O)(=O)[C@H]1CN[C@@H]1CCO, C5H12N2O3S:

23
NS(=O)(=O)[C@H]1CN[C@@H]1CCO
O 1.106 2.255 -1.282
C -0.407 0.418 -0.311
C -1.541 -0.600 -0.489
O -0.132 0.780 -2.865
C 1.628 -0.788 0.866
C 1.112 -0.588 2.283
H -0.305 -1.848 2.001
H 1.956 -0.519 2.968
H -0.476 1.012 0.597
H 0.992 -0.993 -1.182
H -1.827 2.538 -2.509
H 2.162 -1.740 0.824
N -1.358 2.529 -1.615
H -1.786 -0.742 -1.542
C 0.554 -0.788 -0.202
S -0.063 1.516 -1.641
O 0.310 -1.663 2.726
H -2.444 -0.432 0.092
H -0.649 -2.514 -0.459
H 0.567 0.361 2.357
N -0.643 -1.647 0.062
H -1.102 3.453 -1.300
H 2.344 0.000 0.620

Vibrational wavenumbers, cm⁻¹: 38, 48, 73, 133, 188, 204, 215, 243, 294, 352, 385, 409, 420, 516, 542, 596, 613, 646, 679, 772, 817, 887, 915, 932, 969, 978, 988, 1035, 1050, 1088, 1097, 1125, 1142, 1169, 1188, 1207, 1239, 1254, 1286, 1293, 1365, 1371, 1385, 1393, 1407, 1417, 1466, 1490, 1520, 1528, 1593, 2985, 3031, 3044, 3060, 3085, 3092, 3123, 3134, 3531, 3538, 3651, 3652
Zero-point energy: 502 kJ/mol
Entropy at 298.15 K (vibrations below 60 cm^-1 counted as 60): 444.9 J/(mol K)
Rotational constants (GHz): 1.899, 0.594, 0.541

NS(=O)(=O)[C@H]1CN[C@H]2CCNC[C@H]12, C7H15N3O2S:

28
NS(=O)(=O)[C@H]1CN[C@H]2CCNC[C@H]12
C -2.765 0.097 -0.926
H 0.976 0.156 2.796
S 2.664 -0.856 0.017
N -0.059 1.426 1.402
H -2.800 1.700 0.520
C 1.082 -0.573 0.756
N 3.035 0.584 -0.680
H -1.640 1.938 -0.797
H -3.528 0.525 -1.573
H 2.007 1.148 1.765
H 3.038 0.526 -1.687
H -2.270 -1.267 -2.359
H -0.490 1.850 2.211
C -0.748 -1.275 -0.998
C -0.974 0.548 0.685
C -0.016 -0.195 -0.232
H -1.438 -0.197 1.357
H -3.269 -0.585 -0.223
H 3.887 0.968 -0.301
O 3.606 -1.071 1.071
H 0.375 0.538 -0.942
C 1.081 0.576 1.793
N -1.795 -0.602 -1.765
H 0.863 -1.532 1.230
O 2.479 -1.818 -1.025
H -1.149 -2.016 -0.288
C -2.074 1.198 -0.123
H -0.079 -1.792 -1.684

Vibrational wavenumbers, cm⁻¹: 43, 69, 108, 165, 198, 211, 226, 280, 308, 338, 361, 395, 424, 457, 480, 500, 524, 548, 599, 611, 627, 752, 799, 851, 859, 901, 908, 926, 974, 987, 1017, 1042, 1061, 1084, 1104, 1122, 1138, 1146, 1157, 1169, 1177, 1198, 1216, 1228, 1260, 1277, 1304, 1314, 1330, 1342, 1356, 1377, 1400, 1402, 1416, 1430, 1450, 1486, 1491, 1508, 1516, 1521, 1593, 2898, 2933, 2937, 3030, 3044, 3056, 3070, 3091, 3097, 3099, 3110, 3544, 3547, 3549, 3662
Zero-point energy: 632 kJ/mol
Entropy at 298.15 K (vibrations below 60 cm^-1 counted as 60): 452.0 J/(mol K)
Rotational constants (GHz): 1.370, 0.505, 0.417

NS(=O)(=O)[C@H]1CN[C@H]2CCNC[C@@H]12, C7H15N3O2S:

28
NS(=O)(=O)[C@H]1CN[C@H]2CCNC[C@@H]12
O -0.060 2.896 0.960
H -0.145 0.490 2.065
C -0.249 -1.804 0.064
N 0.840 0.757 2.004
O 2.366 2.435 1.068
H -0.588 0.830 -2.107
N 1.353 -0.942 -1.682
S 1.025 1.961 0.911
C 0.927 1.134 -0.659
H -2.521 0.366 -0.986
H -0.642 -1.482 -2.022
H 1.821 -1.838 -1.628
N -1.729 -0.087 0.923
C -0.407 0.458 -1.099
H -2.402 -1.853 -0.052
H -0.137 -2.871 -0.133
H 2.285 -0.336 0.161
H 1.126 1.976 -1.321
C 2.006 0.052 -0.823
C -0.035 -1.024 -1.237
H 2.899 0.444 -1.301
C -1.623 -1.520 0.651
C -1.701 0.680 -0.324
H -1.831 1.734 -0.093
H -1.761 -2.067 1.583
H -2.598 0.108 1.402
H 0.507 -1.517 0.796
H 1.275 1.020 2.877

Vibrational wavenumbers, cm⁻¹: 86, 114, 162, 187, 222, 257, 268, 297, 340, 366, 382, 414, 428, 466, 481, 518, 558, 587, 642, 680, 731, 758, 804, 854, 865, 892, 912, 940, 967, 983, 1008, 1024, 1058, 1070, 1094, 1117, 1151, 1154, 1159, 1180, 1190, 1210, 1230, 1251, 1259, 1286, 1308, 1324, 1341, 1349, 1362, 1380, 1381, 1397, 1404, 1433, 1451, 1481, 1491, 1502, 1515, 1530, 1567, 2952, 2958, 3027, 3036, 3044, 3064, 3082, 3086, 3101, 3119, 3125, 3354, 3526, 3529, 3598
Zero-point energy: 637 kJ/mol
Entropy at 298.15 K (vibrations below 60 cm^-1 counted as 60): 430.8 J/(mol K)
Rotational constants (GHz): 1.125, 0.689, 0.553